## Computed conformers (gas phase, atoms numbered as in the SMILES, hydrogens last, from a machine-learned potential, ±0.1 kcal/mol)

### CO[C@@](N)(C1CCC1)[C@H](B(O)O)[C@@H]1CCCSC1

conformer,shape,ΔE (kcal/mol)
1,C1-O2-C3-N4 -65°; O2-C3-N4-H22 167°; O2-C3-C5-C6 -85°; O2-C3-C9-B10 58°; C3-C9-B10-O11 150°; hydrogen bond O12-H···O2 1.85 Å,0.00
2,C1-O2-C3-N4 -65°; O2-C3-N4-H22 -70°; O2-C3-C5-C6 -82°; O2-C3-C9-B10 59°; C3-C9-B10-O11 -36°; hydrogen bond O11-H···O2 1.86 Å,1.11
3,C1-O2-C3-N4 -172°; O2-C3-N4-H22 -170°; O2-C3-C5-C6 -58°; O2-C3-C9-B10 170°; C3-C9-B10-O11 124°; C9 on C13 equatorial; hydrogen bond N4-H···O12 2.18 Å,3.37

### CO[C@@](N)(/C=N\O)CSc1ncsn1

conformer,shape,ΔE (kcal/mol)
1,C1-O2-C3-N4 63°; O2-C3-N4-H18 62°; O2-C3-C5-N6 -174°; C5-N6-O7-H21 -179°; O2-C3-C8-S9 -50°; hydrogen bond N4-H···O7 2.29 Å,0.00
2,C1-O2-C3-N4 -72°; O2-C3-N4-H18 63°; O2-C3-C5-N6 50°; C5-N6-O7-H21 178°; O2-C3-C8-S9 -178°,0.44
3,C1-O2-C3-N4 -53°; O2-C3-N4-H18 171°; O2-C3-C5-N6 -176°; C5-N6-O7-H21 -179°; O2-C3-C8-S9 -54°; hydrogen bond N4-H···O7 2.11 Å,0.51
4,C1-O2-C3-N4 -69°; O2-C3-N4-H18 174°; O2-C3-C5-N6 52°; C5-N6-O7-H21 179°; O2-C3-C8-S9 178°,1.26
5,C1-O2-C3-N4 -173°; O2-C3-N4-H18 -62°; O2-C3-C5-N6 -57°; C5-N6-O7-H21 -179°; O2-C3-C8-S9 48°; hydrogen bond N4-H···O7 2.28 Å,1.52